Reaction enthalpies from bond strengths, computed (isolated molecules, 298.15 K, bond dissociation enthalpies in kJ/mol, ±1.9 kJ/mol)

[N-]=[N+]=CCO + ClCl → [N-]=[N+]=CCl + OCCl
Broken: C-C in [N-]=[N+]=CCO 350.4, Cl-Cl in ClCl 242.0
Formed: C-Cl in [N-]=[N+]=CCl 306.9, C-Cl in OCCl 348.1
ΔH = 592.4 - 655.0 = -62.6 kJ/mol

[N-]=[N+]=COC(F)(F)F + [H][H] → FC(F)F + [N-]=[N+]=CO
Broken: C-O in [N-]=[N+]=COC(F)(F)F 214.1, H-H in [H][H] 435.4
Formed: C-H in FC(F)F 446.1, O-H in [N-]=[N+]=CO 231.0
ΔH = 649.5 - 677.1 = -27.6 kJ/mol

[N-]=[N+]=Cc1ccncc1 + ClCl → Cl + [N-]=[N+]=Cc1ccncc1Cl
Broken: H-C in [N-]=[N+]=Cc1ccncc1 475.3, Cl-Cl in ClCl 242.0
Formed: H-Cl in Cl 431.1, C-Cl in [N-]=[N+]=Cc1ccncc1Cl 407.5
ΔH = 717.3 - 838.6 = -121.3 kJ/mol